Geometry and vibrations (calculated, isolated molecules, Å, at the energy minimum)

**Fc1ccc(/C=C\P)cc1, C8H8FP**

18
Fc1ccc(/C=C\P)cc1 C8H8FP
C 1.7719 1.7699 -0.1597
H -1.1124 -0.5100 -1.3528
H -1.4782 -3.6967 1.1045
C -1.7106 -1.3090 1.3800
F 2.5054 1.9151 -2.3846
C -0.1733 0.4067 0.3536
H 0.5207 0.3819 -2.9888
C 0.8589 1.2622 0.7540
H -0.2576 -2.5726 -0.1537
H 0.9521 1.5245 1.7993
C -0.2907 0.1015 -1.0057
P -1.6303 -2.6559 0.1631
H -2.3838 -1.5088 2.2060
C 1.6298 1.4260 -1.4920
H 2.5773 2.4217 0.1437
H -1.2847 0.5487 2.2054
C 0.6089 0.6067 -1.9364
C -1.1035 -0.1119 1.3641

Frequencies (harmonic, cm-1): 43, 97, 134, 222, 226, 302, 400, 416, 425, 441, 518, 599, 641, 655, 695, 742, 773, 832, 846, 860, 861, 927, 963, 980, 983, 1033, 1104, 1116, 1178, 1186, 1241, 1269, 1320, 1333, 1397, 1440, 1549, 1628, 1650, 1659, 2410, 2424, 3137, 3160, 3184, 3185, 3216, 3217
Zero-point energy: 3.634 eV
Entropy at 298.15 K (vibrations below 60 cm^-1 counted as 60): 398.7 J/(mol K)
Rotational constants (GHz): 2.760, 0.577, 0.496

**N#CC/C=C/P, C4H6NP**

12
N#CC/C=C/P C4H6NP
H 2.4880 0.9097 1.2465
C -0.0102 -0.1846 0.5888
C 0.8052 0.2368 -0.3783
H 2.4265 2.0603 -0.4740
C -1.8427 -0.6439 -1.0145
H 0.3209 -0.1887 1.6209
C -1.4153 -0.6876 0.3819
P 2.5478 0.6913 -0.1472
N -2.1582 -0.6017 -2.1255
H 0.4558 0.2227 -1.4064
H -1.5015 -1.7171 0.7338
H -2.1165 -0.0973 0.9739

Frequencies (harmonic, cm-1): 106, 113, 183, 198, 253, 356, 366, 615, 700, 749, 868, 894, 921, 965, 995, 1037, 1104, 1239, 1259, 1333, 1362, 1472, 1676, 2302, 2406, 2420, 3051, 3088, 3143, 3159
Zero-point energy: 2.377 eV
Entropy at 298.15 K (vibrations below 60 cm^-1 counted as 60): 353.1 J/(mol K)
Rotational constants (GHz): 7.607, 1.237, 1.079

**O=C/C=C/P, C3H5OP**

10
O=C/C=C/P C3H5OP
H 1.4990 1.8894 0.7291
C 0.1532 -0.5995 0.3241
C -0.7070 -1.7838 0.2149
H 0.0256 2.8696 -0.3632
O -0.6083 -2.7603 0.9235
C -0.0245 0.4446 -0.4974
P 1.0334 1.9107 -0.6015
H 0.9164 -0.6166 1.0922
H -1.4781 -1.7297 -0.5754
H -0.8096 0.3755 -1.2462

Frequencies (harmonic, cm-1): 115, 162, 182, 266, 356, 514, 733, 763, 877, 901, 998, 1018, 1104, 1136, 1235, 1307, 1410, 1637, 1748, 2416, 2435, 2924, 3129, 3180
Zero-point energy: 1.894 eV
Entropy at 298.15 K (vibrations below 60 cm^-1 counted as 60): 326.8 J/(mol K)
Rotational constants (GHz): 29.586, 1.399, 1.348